Computed enthalpies of isomers (isolated molecules, 298.15 K)

C8H11OPS (±0.2 kcal/mol)

| isomer | enthalpy above the lowest of these (kcal/mol) |
| --- | --- |
| C[S@@](=O)[P@H]Cc1ccccc1 | 0.0 |
| C[S@@](=O)[P@@H]Cc1ccccc1 | 0.9 |

C12H13NO2 (±0.2 kcal/mol)

| isomer | enthalpy above the lowest of these (kcal/mol) |
| --- | --- |
| C=CC/C(C)=C\c1ccc([N+](=O)[O-])cc1 | 0.0 |
| C=CC/C(C)=C/c1ccc([N+](=O)[O-])cc1 | 0.8 |

C13H18 (±0.2 kcal/mol)

| isomer | enthalpy above the lowest of these (kcal/mol) |
| --- | --- |
| CC[C@@H]1CC[C@H]1Cc1ccccc1 | 0.0 |
| CC[C@@H]1CC[C@@H]1Cc1ccccc1 | 2.2 |

C7H13NOS (±0.5 kcal/mol)

| isomer | enthalpy above the lowest of these (kcal/mol) |
| --- | --- |
| CC(=O)C/C=C/N(C)CS | 0.0 |
| C=C[C@@H](O/C=C\S)N(C)C | 24.5 |

C11H17ClN2O4S2 (±0.3 kcal/mol)

| isomer | enthalpy above the lowest of these (kcal/mol) |
| --- | --- |
| CSC[C@@H](c1cnoc1)[C@@]1(Cl)[C@@H](O)[C@@H](O)O[C@@]1(S)CN | 0.0 |
| CSC[C@@H](c1cnoc1)[C@@]1(Cl)[C@H](O)[C@@H](O)O[C@]1(S)CN | 0.2 |
| CSC[C@@H](c1cnoc1)[C@@]1(Cl)[C@@H](O)[C@@H](O)O[C@]1(S)CN | 0.5 |
| CSC[C@@H](c1cnoc1)[C@@]1(Cl)[C@H](O)[C@H](O)O[C@@]1(S)CN | 1.7 |

C8H7NO (±0.2 kcal/mol)

| isomer | enthalpy above the lowest of these (kcal/mol) |
| --- | --- |
| C/C(=C\C#N)c1ccco1 | 0.0 |
| C/C(=C/C#N)c1ccco1 | 2.5 |

C9H16S (±0.2 kcal/mol)

| isomer | enthalpy above the lowest of these (kcal/mol) |
| --- | --- |
| C1CC[C@@H]2SCCC[C@H]2C1 | 0.0 |
| C1CC[C@@H]2SCCC[C@@H]2C1 | 2.4 |

C5H7FN2 (±0.18 kcal/mol)

| isomer | enthalpy above the lowest of these (kcal/mol) |
| --- | --- |
| [N-]=[N+]=CC/C=C/CF | 0.0 |
| [N-]=[N+]=CC/C=C\CF | 1.7 |